## Vibrations (calculated, isolated molecules, harmonic)

### C=C(/C=C\CO)c1ccc(N)cc1, C11H13NO

Harmonic vibrations (cm^-1): 43, 48, 77, 107, 149, 190, 237, 283, 286, 314, 373, 375, 421, 426, 448, 476, 522, 612, 615, 654, 665, 694, 722, 760, 800, 836, 841, 855, 907, 927, 954, 962, 979, 1001, 1031, 1057, 1071, 1091, 1137, 1145, 1197, 1204, 1271, 1309, 1310, 1349, 1355, 1376, 1410, 1424, 1453, 1467, 1513, 1557, 1620, 1643, 1656, 1673, 1690, 3057, 3102, 3145, 3148, 3168, 3168, 3171, 3185, 3191, 3240, 3570, 3673, 3807
Zero-point energy: 569 kJ/mol
Entropy at 298.15 K (vibrations below 60 cm^-1 counted as 60): 462.6 J/(mol K)
Rotational constants (GHz): 1.196, 0.594, 0.453

### C=C(/C=C\COC)C(C)=O, C8H12O2

Harmonic vibrations (cm^-1): 46, 56, 66, 117, 152, 164, 207, 249, 283, 333, 346, 416, 444, 494, 549, 616, 658, 729, 791, 808, 928, 981, 983, 993, 1003, 1005, 1050, 1104, 1150, 1152, 1186, 1225, 1252, 1286, 1329, 1395, 1407, 1444, 1464, 1480, 1483, 1489, 1499, 1513, 1527, 1658, 1693, 1738, 2987, 2993, 3027, 3048, 3051, 3124, 3141, 3152, 3166, 3170, 3191, 3248
Zero-point energy: 486 kJ/mol
Entropy at 298.15 K (vibrations below 60 cm^-1 counted as 60): 442.2 J/(mol K)
Rotational constants (GHz): 2.904, 0.640, 0.553

### C=C(/C=C/COC)C(N)=O, C7H11NO2

Harmonic vibrations (cm^-1): 50, 59, 80, 108, 161, 180, 217, 241, 303, 312, 328, 370, 420, 522, 579, 620, 657, 706, 780, 808, 836, 929, 931, 1001, 1010, 1043, 1077, 1101, 1176, 1188, 1231, 1261, 1270, 1296, 1338, 1410, 1424, 1449, 1481, 1500, 1505, 1521, 1620, 1640, 1705, 1757, 2960, 2983, 2996, 3052, 3142, 3151, 3176, 3194, 3245, 3602, 3741
Zero-point energy: 457 kJ/mol
Entropy at 298.15 K (vibrations below 60 cm^-1 counted as 60): 441.6 J/(mol K)
Rotational constants (GHz): 3.212, 0.562, 0.498